Bond dissociation enthalpy by substituent, computed (isolated molecules, 298.15 K, from a machine-learned potential, ±0.5 kcal/mol)

substituent	molecule	product	bond dissociation enthalpy (kcal/mol)
aminomethyl	NCCCCCC(N)=O	[CH2]CCN + [CH2]CC(N)=O	90.4
formyl	NC(=O)CCCCC=O	[CH2]CC(N)=O + [CH2]CC=O	90.9
bromo	NC(=O)CCCCBr	[CH2]CC(N)=O + [CH2]CBr	88.1
acetamido	CC(=O)NCCCCC(N)=O	[CH2]CNC(C)=O + [CH2]CC(N)=O	93.5
methoxycarbonyl	COC(=O)CCCCC(N)=O	[CH2]CC(=O)OC + [CH2]CC(N)=O	91.7
dimethylamino	CN(C)CCCCC(N)=O	[CH2]CN(C)C + [CH2]CC(N)=O	90.8
cyano	N#CCCCCC(N)=O	[CH2]CC#N + [CH2]CC(N)=O	92.5
mercapto	NC(=O)CCCCS	[CH2]CC(N)=O + [CH2]CS	89.2